Computed electron affinities of radicals (isolated molecules, 298.15 K, from a machine-learned potential, ±0.5 kcal/mol)

radical,anion,electron affinity (kcal/mol)
[O]NCN1CC(F)C(F)C1,[O-]NCN1CC(F)C(F)C1,23.0
O[N]CN1CC(F)C(F)C1,O[N-]CN1CC(F)C(F)C1,21.3
ONC[N]c1nnn[nH]1,ONC[N-]c1nnn[nH]1,70.3
ONCNC1=NN=N[N]1,ONCNc1nnn[n-]1,80.9
ONCOC1=N[N]C=N1,ONCOc1nc[n-]n1,77.5
ONCSC1CSCC1C#CC1=NC=N[N]1,ONCSC1CSCC1C#Cc1ncn[n-]1,94.2
[O]NCc1cnon1,[O-]NCc1cnon1,29.6
O[N]Cc1cnon1,O[N-]Cc1cnon1,25.5
[O]NCc1cocn1,[O-]NCc1cocn1,18.7
O[N]Cc1cocn1,O[N-]Cc1cocn1,14.7
[O]NCc1nnsn1,[O-]NCc1nnsn1,24.4
O[N]Cc1nnsn1,O[N-]Cc1nnsn1,23.9
[O]Nc1c[nH]nn1,[O-]Nc1c[nH]nn1,22.7
O[N]c1c[nH]nn1,O[N-]c1c[nH]nn1,27.6
ONC1=C[N]N=N1,ONc1c[n-]nn1,70.2
[O]Nc1cc(F)cnn1,[O-]Nc1cc(F)cnn1,41.7
O[N]c1cc(F)cnn1,O[N-]c1cc(F)cnn1,53.0
[O]Nc1cc(S)co1,[O-]Nc1cc(S)co1,28.7
O[N]c1cc(S)co1,O[N-]c1cc(S)co1,33.3
ONc1cc([S])co1,ONc1cc([S-])co1,51.6
[O]Nc1cc[nH]c1,[O-]Nc1cc[nH]c1,10.1
O[N]c1cc[nH]c1,O[N-]c1cc[nH]c1,13.0
ONC1=C[N]C=C1,ONc1cc[n-]c1,50.4